Conformers, calculated (gas phase, atoms numbered as in the SMILES, hydrogens last, from a machine-learned potential, ±0.4 kJ/mol)

O=C(O)[C@@H]1CCC[C@H](C(=O)OC2CCCCC2)C1:

conformer,shape,relative energy (kJ/mol)
1,O1-C2-O3-H19 1°; O1-C2-C4-C5 24°; C7-C8-C9-O10 -90°; C8-C9-O11-C12 -174°; C9-O11-C12-C13 -157°,0.0
2,O1-C2-O3-H19 -1°; O1-C2-C4-C5 103°; C7-C8-C9-O10 -18°; C8-C9-O11-C12 176°; C9-O11-C12-C13 163°,3.0
3,O1-C2-O3-H19 -1°; O1-C2-C4-C5 107°; C7-C8-C9-O10 -27°; C8-C9-O11-C12 176°; C9-O11-C12-C13 81°,3.5
4,O1-C2-O3-H19 -1°; O1-C2-C4-C5 100°; C7-C8-C9-O10 -102°; C8-C9-O11-C12 -178°; C9-O11-C12-C13 157°,4.4
5,O1-C2-O3-H19 -1°; O1-C2-C4-C5 109°; C7-C8-C9-O10 135°; C8-C9-O11-C12 -176°; C9-O11-C12-C13 83°,5.5

O=C(O)[C@@H]1CCC[C@H](CC[C@H](CCO)c2c[nH]nn2)CC1:

conformer,shape,relative energy (kJ/mol)
1,O1-C2-O3-H22 1°; O1-C2-C4-C5 29°; C7-C8-C9-C10 57°; C8-C9-C10-C11 169°; C9-C10-C11-C12 -170°; hydrogen bond O14-H···N19 2.12 Å,0.0
2,O1-C2-O3-H22 1°; O1-C2-C4-C5 29°; C7-C8-C9-C10 -71°; C8-C9-C10-C11 -178°; C9-C10-C11-C12 -65°; hydrogen bond O14-H···N19 2.10 Å,3.3
3,O1-C2-O3-H22 0°; O1-C2-C4-C5 114°; C7-C8-C9-C10 56°; C8-C9-C10-C11 53°; C9-C10-C11-C12 -177°; hydrogen bond O14-H···N19 2.09 Å,5.7
4,O1-C2-O3-H22 -1°; O1-C2-C4-C5 117°; C7-C8-C9-C10 171°; C8-C9-C10-C11 -61°; C9-C10-C11-C12 -157°,13.9
5,O1-C2-O3-H22 1°; O1-C2-C4-C5 34°; C7-C8-C9-C10 57°; C8-C9-C10-C11 178°; C9-C10-C11-C12 -68°,16.6

O=C(O)[C@@H]1CCC[C@@H](N[C@H]2CCc3cnsc32)C1:

conformer,shape,relative energy (kJ/mol)
1,O1-C2-O3-H19 -1°; O1-C2-C4-C5 109°; C7-C8-N9-C10 -71°; C8-N9-C10-C11 -179°; C2 on C4 equatorial; N9 on C8 axial,0.0
2,O1-C2-O3-H19 1°; O1-C2-C4-C5 13°; C7-C8-N9-C10 -76°; C8-N9-C10-C11 178°; C2 on C4 equatorial; N9 on C8 axial,0.3
3,O1-C2-O3-H19 1°; O1-C2-C4-C5 134°; C7-C8-N9-C10 -159°; C8-N9-C10-C11 70°; C2 on C4 axial; N9 on C8 equatorial,3.5
4,O1-C2-O3-H19 0°; O1-C2-C4-C5 128°; C7-C8-N9-C10 -54°; C8-N9-C10-C11 -170°; C2 on C4 axial; N9 on C8 equatorial,6.0
5,O1-C2-O3-H19 -1°; O1-C2-C4-C5 109°; C7-C8-N9-C10 -163°; C8-N9-C10-C11 86°; C2 on C4 equatorial; N9 on C8 axial,8.0

O=C(O)[C@@H]1CCC[C@@H](Oc2ncon2)C1:

conformer,shape,relative energy (kJ/mol)
1,O1-C2-O3-H16 1°; O1-C2-C4-C5 18°; C7-C8-O9-C10 -160°; C8-O9-C10-N11 -179°; C2 on C4 equatorial; O9 on C8 axial,0.0
2,O1-C2-O3-H16 0°; O1-C2-C4-C5 107°; C7-C8-O9-C10 -165°; C8-O9-C10-N11 11°; C2 on C4 equatorial; O9 on C8 axial,4.3
3,O1-C2-O3-H16 0°; O1-C2-C4-C5 15°; C7-C8-O9-C10 -75°; C8-O9-C10-N11 -11°; C2 on C4 equatorial; O9 on C8 axial,5.5
4,O1-C2-O3-H16 1°; O1-C2-C4-C5 0°; C7-C8-O9-C10 -162°; C8-O9-C10-N11 8°; C2 on C4 axial; O9 on C8 equatorial,8.4
5,O1-C2-O3-H16 -1°; O1-C2-C4-C5 109°; C7-C8-O9-C10 -162°; C8-O9-C10-N11 4°; C2 on C4 axial; O9 on C8 equatorial,9.9

O=C(O)[C@@H]1CCC[C@H](Oc2ncon2)C1:

conformer,shape,relative energy (kJ/mol)
1,O1-C2-O3-H16 -1°; O1-C2-C4-C5 105°; C7-C8-O9-C10 159°; C8-O9-C10-N11 179°; C2 on C4 equatorial; O9 on C8 equatorial,0.0
2,O1-C2-O3-H16 -1°; O1-C2-C4-C5 107°; C7-C8-O9-C10 79°; C8-O9-C10-N11 179°; C2 on C4 equatorial; O9 on C8 equatorial,0.3
3,O1-C2-O3-H16 1°; O1-C2-C4-C5 14°; C7-C8-O9-C10 158°; C8-O9-C10-N11 180°; C2 on C4 equatorial; O9 on C8 equatorial,0.5
4,O1-C2-O3-H16 1°; O1-C2-C4-C5 13°; C7-C8-O9-C10 80°; C8-O9-C10-N11 -179°; C2 on C4 equatorial; O9 on C8 equatorial,0.6
5,O1-C2-O3-H16 -1°; O1-C2-C4-C5 108°; C7-C8-O9-C10 162°; C8-O9-C10-N11 -6°; C2 on C4 equatorial; O9 on C8 equatorial,5.6

O=C(O)[C@@H]1CCC[C@H](S(=O)(=O)c2ccns2)C1:

conformer,shape,relative energy (kJ/mol)
1,O1-C2-O3-H18 -1°; O1-C2-C4-C5 107°; C7-C8-S9-O10 -178°; C8-S9-C12-C13 -86°; C2 on C4 equatorial; S9 on C8 equatorial,0.0
2,O1-C2-O3-H18 -1°; O1-C2-C4-C5 109°; C7-C8-S9-O10 64°; C8-S9-C12-C13 -81°; C2 on C4 equatorial; S9 on C8 equatorial,2.6
3,O1-C2-O3-H18 1°; O1-C2-C4-C5 12°; C7-C8-S9-O10 174°; C8-S9-C12-C13 81°; C2 on C4 equatorial; S9 on C8 equatorial,3.6
4,O1-C2-O3-H18 -1°; O1-C2-C4-C5 104°; C7-C8-S9-O10 175°; C8-S9-C12-C13 80°; C2 on C4 equatorial; S9 on C8 equatorial,3.9